Isomers (calculated, gas phase, 298.15 K, ±0.2 kcal/mol)

C9H12O

isomer: enthalpy above the lowest of these (kcal/mol)
C#CC[C@H]1C=CCC[C@H]1O: 0.7
C#CC[C@H]1C=CCC[C@@H]1O: 0.0

C6H9ClN2

CN(/C=C\Cl)CCC#N: 1.1
CN(/C=C/Cl)CCC#N: 0.0

C10H18O2

CC(=O)[C@H]1C[C@@H](C(C)(C)C)CO1: 0.0
CC(=O)[C@H]1C[C@H](C(C)(C)C)CO1: 0.0